## Calculated conformers of CS(=O)(=O)[C@@H](NCC#N)C(=O)O (gas phase, atoms numbered as in the SMILES, hydrogens last, machine-learned potential, ±0.004 eV)

conformer: shape | relative energy (eV)
1: C1-S2-C5-N6 -62°; S2-C5-N6-C7 -90°; C5-N6-C7-C8 -56°; S2-C5-C10-O11 -136°; C5-C10-O12-H20 -9°; hydrogen bond N6-H···O11 2.10 Å; hydrogen bond O12-H···O4 1.83 Å | 0.000
2: C1-S2-C5-N6 62°; S2-C5-N6-C7 -156°; C5-N6-C7-C8 68°; S2-C5-C10-O11 -135°; C5-C10-O12-H20 -13°; hydrogen bond O12-H···O3 1.84 Å | 0.076
3: C1-S2-C5-N6 -177°; S2-C5-N6-C7 -86°; C5-N6-C7-C8 -64°; S2-C5-C10-O11 50°; C5-C10-O12-H20 0°; hydrogen bond O12-H···N6 1.95 Å | 0.123
4: C1-S2-C5-N6 67°; S2-C5-N6-C7 -172°; C5-N6-C7-C8 67°; S2-C5-C10-O11 -100°; C5-C10-O12-H20 -178° | 0.151
5: C1-S2-C5-N6 61°; S2-C5-N6-C7 -162°; C5-N6-C7-C8 173°; S2-C5-C10-O11 -133°; C5-C10-O12-H20 -14°; hydrogen bond O12-H···O3 1.85 Å | 0.177